Distorted molecules, calculated positions (bohr) and forces (hartree/bohr, ±0.00018). Atoms in the order of the SMILES, hydrogens last

O=C(CCF)/N=C\CCl

Energy above the relaxed shape: 0.0289 hartree

atom x y z Fx Fy Fz
O1 -2.332 2.050 -1.995 -0.0110 0.0107 -0.0190
C2 -1.878 1.050 -0.043 0.0416 -0.0155 0.0550
C3 -2.435 -1.700 0.654 -0.0542 0.0435 -0.0255
C4 -1.991 -3.268 -1.537 -0.0334 -0.0560 -0.0398
F5 0.542 -3.400 -2.109 0.0078 0.0067 -0.0028
N6 -0.625 2.285 2.045 0.0006 0.0097 -0.0089
C7 1.731 2.863 2.073 -0.0377 -0.0133 -0.0343
C8 3.512 2.265 -0.056 -0.0318 0.0331 -0.0542
Cl9 6.412 1.616 1.173 0.0333 -0.0127 0.0094
H10 -4.475 -1.782 1.177 0.0120 -0.0011 -0.0050
H11 -1.448 -2.370 2.159 0.0324 -0.0103 0.0463
H12 -2.599 -5.294 -1.124 0.0064 0.0250 -0.0064
H13 -3.104 -2.610 -3.241 0.0179 -0.0055 0.0178
H14 2.394 4.112 3.504 0.0078 0.0014 0.0156
H15 3.711 4.176 -1.231 -0.0054 -0.0407 0.0218
H16 2.789 0.743 -1.465 0.0139 0.0248 0.0300

COC/C=C/C=C/C=C\Cl

Energy above the relaxed shape: 0.0931 hartree

atom x y z Fx Fy Fz
C1 6.728 -1.139 -0.414 -0.0002 -0.0007 0.0012
O2 6.115 -1.280 -3.006 -0.0101 -0.0024 0.0024
C3 4.000 0.237 -3.628 0.0607 0.0567 -0.0125
C4 1.735 -0.210 -2.408 0.0184 -0.2391 -0.1171
C5 0.065 0.511 -1.014 -0.0921 0.1074 0.1067
C6 -2.270 -0.480 0.006 0.0000 -0.0075 -0.0025
C7 -3.786 0.836 1.574 0.0040 0.0012 -0.0020
C8 -6.100 -0.185 2.595 -0.0011 -0.0007 0.0004
C9 -7.694 1.009 4.155 0.0011 0.0003 -0.0004
Cl10 -7.224 4.053 5.221 -0.0001 -0.0003 -0.0001
H11 8.376 -2.325 -0.121 0.0000 -0.0001 -0.0003
H12 7.182 0.803 0.132 -0.0001 0.0006 -0.0003
H13 5.182 -1.815 0.777 0.0004 -0.0002 -0.0004
H14 4.291 2.180 -2.967 0.0223 0.0136 -0.0088
H15 3.931 0.257 -5.686 -0.0065 -0.0022 0.0032
H16 1.100 -2.705 -3.105 0.0166 0.0591 0.0164
H17 0.582 2.421 -0.470 -0.0142 0.0154 0.0157
H18 -2.788 -2.390 -0.531 0.0010 -0.0006 -0.0011
H19 -3.270 2.742 2.112 0.0000 -0.0001 -0.0001
H20 -6.614 -2.095 2.066 0.0000 -0.0001 -0.0001
H21 -9.399 0.155 4.870 0.0001 0.0000 -0.0002

C#C[C@H](C=O)/C=C\C(=O)OC

Energy above the relaxed shape: 0.1560 hartree

atom x y z Fx Fy Fz
C1 -6.107 5.139 1.507 0.1531 -0.0978 -0.0836
C2 -4.128 3.920 0.418 -0.1235 0.0563 0.0691
C3 -2.085 2.015 -0.389 0.0020 0.0254 0.1384
C4 -1.515 2.467 -2.913 -0.0142 0.0236 -0.0713
O5 -1.629 0.808 -4.431 0.0121 -0.0236 -0.0311
C6 -2.439 -0.734 0.596 -0.0251 -0.0046 -0.0038
C7 -0.519 -2.486 0.770 -0.0582 0.0710 0.0034
C8 2.189 -1.677 0.451 -0.1856 -0.3487 0.0907
O9 2.873 0.097 -0.110 0.1481 0.3781 -0.1115
O10 3.440 -3.746 0.784 0.0132 -0.0637 0.0154
C11 6.052 -3.661 0.362 -0.0002 -0.0348 0.1360
H12 -7.405 6.577 1.870 -0.0134 0.0128 0.0056
H13 -0.378 2.819 0.769 -0.0237 -0.0133 -0.0199
H14 -1.433 4.465 -3.597 0.0094 -0.0058 0.0104
H15 -4.563 -1.260 1.181 0.0538 0.0104 -0.0180
H16 -1.318 -4.183 1.420 0.0140 -0.0290 0.0080
H17 6.748 -2.400 2.010 0.0062 -0.0184 -0.0370
H18 6.655 -5.672 0.703 0.0012 0.0257 -0.0093
H19 6.264 -3.024 -1.353 0.0306 0.0364 -0.0917